Acidities (calculated, gas phase, 298.15 K, machine-learned potential, ±0.6 kcal/mol)

**CC(=O)Nc1nc(CN)c[nH]1**

| ion formed | atom | deprotonation enthalpy (kcal/mol) |
| --- | --- | --- |
| CC(=O)[N-]c1nc(CN)c[nH]1 | N | 340.4 |
| CC(=O)Nc1nc(CN)c[n-]1 | N | 340.5 |
| [CH2-]C(=O)Nc1nc(CN)c[nH]1 | C | 358.3 |
| CC(=O)Nc1nc(C[NH-])c[nH]1 | N | 394.9 |

**CC(C)(C)c1ccc2cccc(CN)c2c1**

| ion formed | atom | deprotonation enthalpy (kcal/mol) |
| --- | --- | --- |
| CC(C)(C)c1ccc2cccc(C[NH-])c2c1 | N | 387.0 |